Conformers, computed (gas phase, atoms numbered as in the SMILES, hydrogens last, ±0.1 kcal/mol)

CC(=O)c1cc2cscc2c(C(F)F)n1

conformer,shape,energy above the lowest (kcal/mol)
1,C1-C2-C4-C5 180°; C10-C11-C12-F13 -58°,0.00
2,C1-C2-C4-C5 0°; C10-C11-C12-F13 -59°,4.36

CCCOC(=O)NCC(C)C

conformer,shape,energy above the lowest (kcal/mol)
1,C1-C2-C3-O4 59°; C2-C3-O4-C5 82°; C3-O4-C5-O6 3°; O4-C5-N7-C8 -173°; C5-N7-C8-C9 79°,0.00
2,C1-C2-C3-O4 -59°; C2-C3-O4-C5 -83°; C3-O4-C5-O6 -1°; O4-C5-N7-C8 -175°; C5-N7-C8-C9 80°,0.00
3,C1-C2-C3-O4 -64°; C2-C3-O4-C5 178°; C3-O4-C5-O6 1°; O4-C5-N7-C8 -174°; C5-N7-C8-C9 81°,0.11
4,C1-C2-C3-O4 -180°; C2-C3-O4-C5 180°; C3-O4-C5-O6 -1°; O4-C5-N7-C8 174°; C5-N7-C8-C9 -81°,0.20
5,C1-C2-C3-O4 178°; C2-C3-O4-C5 83°; C3-O4-C5-O6 3°; O4-C5-N7-C8 179°; C5-N7-C8-C9 -99°,0.21